# Conformers (calculated, gas phase, atoms numbered as in the SMILES, hydrogens last, ±0.004 eV)

## COc1ccc(-c2ccc(P(C)C)o2)cc1

conformer  shape                                                     relative energy (eV)
1          C1-O2-C3-C4 -179°; C5-C6-C7-C8 -9°; C9-C10-P11-C12 -133°  0.000
2          C1-O2-C3-C4 1°; C5-C6-C7-C8 -178°; C9-C10-P11-C12 108°    0.057
3          C1-O2-C3-C4 179°; C5-C6-C7-C8 -12°; C9-C10-P11-C12 102°   0.060
4          C1-O2-C3-C4 179°; C5-C6-C7-C8 176°; C9-C10-P11-C12 110°   0.064
5          C1-O2-C3-C4 0°; C5-C6-C7-C8 -180°; C9-C10-P11-C12 50°     0.095

## COC(=O)CC(=O)/C=C/CC1CC1

conformer  shape                                                                                    relative energy (eV)
1          C1-O2-C3-O4 1°; O2-C3-C5-C6 52°; C3-C5-C6-O7 -122°; C5-C6-C8-C9 8°; C8-C9-C10-C11 109°   0.000
2          C1-O2-C3-O4 1°; O2-C3-C5-C6 51°; C3-C5-C6-O7 -120°; C5-C6-C8-C9 5°; C8-C9-C10-C11 117°   0.013
3          C1-O2-C3-O4 1°; O2-C3-C5-C6 59°; C3-C5-C6-O7 -117°; C5-C6-C8-C9 5°; C8-C9-C10-C11 3°     0.014
4          C1-O2-C3-O4 0°; O2-C3-C5-C6 -60°; C3-C5-C6-O7 116°; C5-C6-C8-C9 -4°; C8-C9-C10-C11 120°  0.026
5          C1-O2-C3-O4 4°; O2-C3-C5-C6 84°; C3-C5-C6-O7 -1°; C5-C6-C8-C9 -1°; C8-C9-C10-C11 120°    0.034